Geometry and vibrations (computed, gas phase, Å, at the energy minimum)

CCCC[C@@H](C)[N+](=O)[O-], C6H13NO2

22
C6H13NO2
H -0.24 -0.14 -1.47
H 1.60 2.72 1.84
C -1.09 -1.39 0.04
C 0.93 1.95 -0.07
H -1.47 0.63 -0.48
H 0.07 2.61 -0.14
H 1.32 1.84 -1.08
H 2.86 1.92 0.90
N 0.09 -2.33 0.08
H -2.45 -2.98 -0.50
O 0.38 -2.82 1.16
H -1.76 -2.09 -1.88
O 0.69 -2.53 -0.97
H -3.02 -1.34 -0.87
H 2.32 3.54 0.44
H 1.34 -0.08 0.49
C -0.60 -0.03 -0.44
C 0.48 0.59 0.44
C 1.99 2.57 0.83
H 0.10 0.68 1.46
C -2.14 -1.99 -0.86
H -1.42 -1.34 1.07

Vibrational wavenumbers, cm⁻¹: 40, 61, 74, 116, 144, 226, 236, 252, 275, 313, 378, 446, 551, 638, 733, 748, 807, 873, 914, 929, 944, 1023, 1050, 1080, 1093, 1148, 1158, 1199, 1254, 1283, 1318, 1345, 1347, 1354, 1391, 1403, 1418, 1420, 1429, 1480, 1493, 1498, 1504, 1509, 1511, 1517, 1612, 3018, 3028, 3037, 3041, 3052, 3054, 3071, 3092, 3111, 3116, 3119, 3136, 3147
Zero-point energy: 505.7 kJ/mol
Entropy at 298.15 K (vibrations below 60 cm^-1 counted as 60): 427.9 J/(mol K)
Rotational constants (GHz): 2.687, 0.822, 0.720

COC(=O)[C@@H](C)CCC(=O)O, C7H12O4

23
C7H12O4
H 0.53 0.22 1.16
H 2.43 -0.63 -2.51
H 3.75 0.33 -1.77
C -1.47 0.25 0.37
H -0.53 2.79 -0.09
H -1.04 -1.65 -0.61
H -1.99 0.71 -0.47
O 1.99 0.48 -0.81
C 0.03 2.24 0.67
H -0.88 -3.72 2.14
H -0.40 2.46 1.64
C 0.65 0.47 -0.93
O -1.16 -3.33 1.30
H -1.96 0.58 1.29
C -0.03 0.74 0.39
O 0.09 0.30 -1.99
H 2.46 1.12 -2.72
C 2.70 0.31 -2.04
H -2.64 -1.55 0.07
C -1.15 -1.99 1.48
H 1.06 2.60 0.66
C -1.60 -1.26 0.25
O -0.83 -1.49 2.53

Vibrational wavenumbers, cm⁻¹: 26, 41, 47, 100, 124, 158, 178, 225, 229, 272, 292, 354, 365, 463, 520, 537, 610, 658, 660, 767, 813, 837, 890, 929, 998, 1029, 1041, 1105, 1114, 1145, 1182, 1186, 1207, 1216, 1244, 1288, 1322, 1332, 1391, 1410, 1414, 1431, 1471, 1476, 1480, 1497, 1507, 1508, 1513, 1786, 1813, 3041, 3058, 3061, 3065, 3082, 3102, 3112, 3122, 3133, 3146, 3180, 3772
Zero-point energy: 502.9 kJ/mol
Entropy at 298.15 K (vibrations below 60 cm^-1 counted as 60): 462.7 J/(mol K)
Rotational constants (GHz): 1.640, 0.626, 0.556